# Bonds broken and formed, computed (gas phase, 298.15 K, bond dissociation enthalpies in kJ/mol, ±2 kJ/mol)

Fc1csc(C2CC2)n1 + hydrogen chloride, Cl → Clc1csc(C2CC2)n1 + hydrogen fluoride, F: ΔH -12.4 kJ/mol
  broken: C-F in Fc1csc(C2CC2)n1 532.8, Cl-H in hydrogen chloride, Cl 431.1
  formed: C-Cl in Clc1csc(C2CC2)n1 406.0, F-H in hydrogen fluoride, F 570.3

N#Cc1cscn1 + hydrogen, [H][H] → c1cscn1 + hydrogen cyanide, C#N: ΔH -16.6 kJ/mol
  broken: C-C in N#Cc1cscn1 555.6, H-H in hydrogen, [H][H] 435.4
  formed: C-H in c1cscn1 479.3, C-H in hydrogen cyanide, C#N 528.3

N#Cc1nc(CO)cs1 + chloromethane, CCl → CC(O)c1csc(C#N)n1 + hydrogen chloride, Cl: ΔH -50.2 kJ/mol
  broken: C-H in N#Cc1nc(CO)cs1 344.9, C-Cl in chloromethane, CCl 349.7
  formed: C-C in CC(O)c1csc(C#N)n1 313.7, H-Cl in hydrogen chloride, Cl 431.1

NC(=O)c1cscn1 + hydrogen, [H][H] → c1cscn1 + formamide, NC=O: ΔH 8.0 kJ/mol
  broken: C-C in NC(=O)c1cscn1 444.5, H-H in hydrogen, [H][H] 435.4
  formed: C-H in c1cscn1 479.3, C-H in formamide, NC=O 392.6